## Computed acidities (isolated molecules, 298.15 K, machine-learned potential, ±3 kJ/mol)

### CC(=O)OC(C)NC(=O)c1ccccc1

{"ion_formed": "CC(=O)OC(C)[N-]C(=O)c1ccccc1", "atom": "N", "deprotonation_enthalpy_kj_per_mol": 1445.7}
{"ion_formed": "[CH2-]C(=O)OC(C)NC(=O)c1ccccc1", "atom": "C", "deprotonation_enthalpy_kj_per_mol": 1509.0}

### CN(C)C(Oc1nn[nH]c1[N+](=O)[O-])n1nnc(CO)n1

{"ion_formed": "CN(C)C(Oc1nn[n-]c1[N+](=O)[O-])n1nnc(CO)n1", "atom": "N", "deprotonation_enthalpy_kj_per_mol": 1305.5}
{"ion_formed": "CN(C)C(Oc1nn[nH]c1[N+](=O)[O-])n1nnc(C[O-])n1", "atom": "O", "deprotonation_enthalpy_kj_per_mol": 1525.7}